**Bond strengths, calculated (isolated molecules, 298.15 K, ±1.8 kJ/mol)**

FC(F)(F)OC1CCN1:

| bond | radicals formed | bond dissociation enthalpy (kJ/mol) |
| --- | --- | --- |
| C-F | fluorine atom ([F]) + F[C](F)OC1CCN1 | 535.2 |
| C-O | F[C](F)F + [O]C1CCN1 | 427.2 |
| C-O | [O]C(F)(F)F + [CH]1CCN1 | 421.6 |
| C-H | FC(F)(F)O[C]1CCN1 + hydrogen atom ([H]) | 399.2 |
| C-H | FC(F)(F)OC1[CH]CN1 + hydrogen atom ([H]) | 432.1 |
| C-H | FC(F)(F)OC1C[CH]N1 + hydrogen atom ([H]) | 400.3 |
| N-H | FC(F)(F)OC1CC[N]1 + hydrogen atom ([H]) | 410.3 |

FC1CCN1:

| bond | radicals formed | bond dissociation enthalpy (kJ/mol) |
| --- | --- | --- |
| C-F | fluorine atom ([F]) + [CH]1CCN1 | 489.1 |
| C-H | F[C]1CCN1 + hydrogen atom ([H]) | 405.1 |
| C-H | FC1[CH]CN1 + hydrogen atom ([H]) | 431.4 |
| C-H | FC1C[CH]N1 + hydrogen atom ([H]) | 402.3 |
| N-H | FC1CC[N]1 + hydrogen atom ([H]) | 410.7 |

N#CC1CCN1:

| bond | radicals formed | bond dissociation enthalpy (kJ/mol) |
| --- | --- | --- |
| C-C | [C]#N + [CH]1CCN1 | 484.2 |
| C-H | N#C[C]1CCN1 + hydrogen atom ([H]) | 355.0 |
| C-H | N#CC1[CH]CN1 + hydrogen atom ([H]) | 431.2 |
| C-H | N#CC1C[CH]N1 + hydrogen atom ([H]) | 398.9 |
| N-H | N#CC1CC[N]1 + hydrogen atom ([H]) | 403.9 |